Computed positions (Å) and forces (kJ/mol/Å, ±0.9), distorted molecules. Atoms in the order of the SMILES, hydrogens last

## O=C[C@H](CBr)C1CC1

Energy above the relaxed shape: 15.2 kJ/mol

O1: at (0.504, -2.094, -2.045); force (-1.0, 81.7, 184.7)
C2: at (0.485, -1.670, -0.884); force (-36.2, -79.5, -177.7)
C3: at (-0.377, -0.518, -0.390); force (83.4, -23.1, 2.6)
C4: at (-1.176, 0.025, -1.544); force (-29.3, -29.7, -74.7)
Br5: at (-2.521, 1.282, -0.967); force (-19.9, 27.6, 13.4)
C6: at (0.583, 0.480, 0.247); force (-149.0, 24.8, -65.5)
C7: at (1.105, 0.236, 1.582); force (-6.8, -112.0, 157.0)
C8: at (0.081, 1.304, 1.430); force (16.5, 55.3, -66.2)
H9: at (1.110, -2.148, -0.119); force (13.9, 1.1, 9.3)
H10: at (-1.029, -0.931, 0.398); force (6.7, 15.0, -19.4)
H11: at (-1.751, -0.787, -2.031); force (54.1, 55.4, 14.5)
H12: at (-0.554, 0.565, -2.287); force (-35.3, -49.6, 48.2)
H13: at (1.223, 0.969, -0.457); force (24.4, 26.2, -25.5)
H14: at (2.116, 0.527, 1.789); force (21.9, -3.4, 16.1)
H15: at (0.750, -0.681, 2.084); force (45.6, 54.0, -23.2)
H16: at (0.387, 2.343, 1.462); force (10.4, -17.2, 4.0)
H17: at (-0.935, 1.157, 1.755); force (0.6, -26.5, 2.3)

## CP(C)CN(C=O)C[Si](C)(C)C

Energy above the relaxed shape: 45.3 kJ/mol

C1: at (2.304, 1.850, 0.424); force (-105.6, -123.3, -15.4)
P2: at (0.788, 1.573, 1.509); force (79.6, 104.0, 2.3)
C3: at (0.825, 3.260, 2.356); force (-34.6, -271.6, 145.5)
C4: at (-0.514, 2.015, 0.259); force (-47.4, -74.4, 65.6)
N5: at (-0.778, 0.910, -0.643); force (-14.1, -12.7, 23.8)
C6: at (-0.471, 0.968, -1.935); force (82.5, 123.2, -183.7)
O7: at (-0.671, 0.106, -2.799); force (8.8, 62.0, 121.6)
C8: at (-1.454, -0.268, -0.138); force (-21.9, -20.4, -5.1)
Si9: at (-0.638, -1.950, -0.461); force (26.9, -42.5, 143.4)
C10: at (-0.888, -2.940, 1.158); force (-231.2, 103.6, -107.0)
C11: at (1.197, -1.781, -0.679); force (29.0, 151.2, -53.0)
C12: at (-1.429, -2.872, -1.817); force (-73.3, -66.1, -109.2)
H13: at (2.284, 1.070, -0.366); force (14.8, 41.0, 41.4)
H14: at (2.269, 2.814, -0.049); force (6.6, 50.8, -12.7)
H15: at (3.199, 1.725, 1.014); force (22.5, 2.8, 12.1)
H16: at (-0.057, 3.355, 2.981); force (-15.8, 6.2, 4.0)
H17: at (0.858, 4.018, 1.669); force (16.8, 188.8, -166.4)
H18: at (1.681, 3.285, 3.021); force (20.0, 7.2, -0.6)
H19: at (-1.438, 2.280, 0.819); force (41.9, -7.7, -40.1)
H20: at (-0.183, 2.850, -0.315); force (13.6, 72.3, -42.6)
H21: at (0.033, 1.979, -2.199); force (-60.9, -128.7, 23.8)
H22: at (-1.578, -0.136, 0.924); force (14.7, -2.3, 48.4)
H23: at (-2.466, -0.293, -0.528); force (-27.5, -2.9, -26.2)
H24: at (-0.519, -3.919, 1.076); force (54.5, -134.4, -16.6)
H25: at (-0.442, -2.473, 1.993); force (54.5, 58.6, 92.3)
H26: at (-2.000, -3.026, 1.373); force (112.1, 7.6, -18.2)
H27: at (1.647, -1.198, 0.152); force (-19.7, -62.4, -25.3)
H28: at (1.669, -2.746, -0.797); force (20.2, -17.3, 12.5)
H29: at (1.411, -1.172, -1.590); force (-12.0, -54.1, 43.5)
H30: at (-1.018, -3.905, -1.902); force (-12.3, 69.2, -0.9)
H31: at (-1.271, -2.317, -2.767); force (-14.7, -49.1, 50.5)
H32: at (-2.528, -3.003, -1.665); force (71.7, 21.6, -7.7)

## Nc1ccc(/C=C/OCBr)cc1

Energy above the relaxed shape: 511.1 kJ/mol

N1: at (0.210, -3.860, 1.625); force (947.7, 55.7, 80.2)
C2: at (0.279, -2.556, 1.141); force (-843.3, -603.7, 133.0)
C3: at (-1.041, -2.143, 0.915); force (46.1, 418.3, -84.4)
C4: at (-1.212, -0.858, 0.444); force (1089.4, -78.5, -58.8)
C5: at (0.019, 0.035, 0.094); force (-236.0, -284.9, 82.0)
C6: at (-0.116, 1.452, -0.417); force (-977.6, -543.7, 628.6)
C7: at (0.660, 1.962, -1.186); force (980.2, 311.3, -601.3)
O8: at (0.718, 3.221, -1.733); force (-201.5, 80.6, -0.9)
C9: at (-0.399, 3.960, -1.444); force (-133.1, 284.5, 77.4)
Br10: at (-2.227, 3.408, -2.445); force (156.1, 35.2, 61.6)
C11: at (1.222, -0.672, 0.344); force (-129.8, 1158.9, -346.2)
C12: at (1.253, -1.808, 0.872); force (963.3, -471.9, 170.0)
H13: at (1.137, -4.428, 1.382); force (-265.6, 146.5, 95.1)
H14: at (-0.518, -4.397, 1.482); force (-439.7, -248.3, -114.7)
H15: at (-1.979, -2.464, 1.255); force (-61.3, -179.8, 56.4)
H16: at (-2.046, -0.481, 0.400); force (-838.5, 375.7, -65.6)
H17: at (-1.256, 1.813, -0.258); force (286.0, -36.3, -24.5)
H18: at (1.702, 1.514, -1.447); force (-202.7, 39.1, 47.2)
H19: at (-0.762, 3.941, -0.363); force (61.4, -54.3, -139.2)
H20: at (-0.292, 5.110, -1.678); force (7.6, -255.9, -17.9)
H21: at (2.038, 0.106, 0.266); force (-1.7, -176.9, 0.5)
H22: at (2.353, -2.207, 0.986); force (-207.0, 28.6, 20.9)